**Vibrations, computed (isolated molecules, harmonic)**

**CC(C)(C)c1ccc(C(F)(F)F)cn1, C10H12F3N**

Vibrational wavenumbers, cm⁻¹: 8, 50, 60, 138, 163, 232, 236, 245, 283, 291, 328, 330, 367, 401, 406, 411, 452, 478, 540, 581, 587, 625, 646, 727, 799, 801, 864, 865, 951, 958, 965, 966, 997, 1034, 1050, 1053, 1103, 1157, 1165, 1181, 1199, 1246, 1247, 1284, 1323, 1335, 1365, 1394, 1399, 1420, 1428, 1484, 1497, 1497, 1507, 1514, 1521, 1536, 1618, 1655, 3029, 3031, 3034, 3103, 3105, 3107, 3112, 3132, 3135, 3181, 3205, 3228
Zero-point energy: 541 kJ/mol
Entropy at 298.15 K (vibrations below 60 cm^-1 counted as 60): 474.7 J/(mol K)
Rotational constants (GHz): 1.789, 0.328, 0.311

**CSc1ccc2ccc(N(C)C)nc2c1, C12H14N2S**

Vibrational wavenumbers, cm⁻¹: 50, 59, 89, 105, 114, 134, 150, 192, 224, 230, 271, 308, 315, 333, 390, 414, 430, 474, 510, 538, 612, 630, 640, 688, 712, 754, 784, 792, 803, 835, 882, 922, 951, 964, 976, 983, 991, 1014, 1087, 1093, 1132, 1152, 1165, 1173, 1203, 1233, 1278, 1279, 1332, 1355, 1375, 1409, 1419, 1444, 1450, 1470, 1476, 1487, 1493, 1500, 1509, 1515, 1533, 1559, 1594, 1652, 1659, 2997, 3007, 3045, 3094, 3107, 3136, 3141, 3149, 3166, 3171, 3177, 3191, 3216, 3231
Zero-point energy: 623 kJ/mol
Entropy at 298.15 K (vibrations below 60 cm^-1 counted as 60): 503.1 J/(mol K)
Rotational constants (GHz): 1.164, 0.286, 0.231